Conformers of N#C[C@@H]1CCC[C@H](CN)N1, calculated (gas phase, atoms numbered as in the SMILES, hydrogens last, ±0.004 eV):

{"conformer": "1", "shape": "C6-C7-C8-N9 178°; C7-C8-N9-H21 -79°; C2 on C3 equatorial; C8 on C7 equatorial", "relative_energy_ev": 0.000}
{"conformer": "2", "shape": "C6-C7-C8-N9 -174°; C7-C8-N9-H21 96°; C2 on C3 equatorial; C8 on C7 equatorial", "relative_energy_ev": 0.043}
{"conformer": "3", "shape": "C6-C7-C8-N9 -180°; C7-C8-N9-H21 -51°; C2 on C3 equatorial; C8 on C7 equatorial", "relative_energy_ev": 0.079}
{"conformer": "4", "shape": "C6-C7-C8-N9 66°; C7-C8-N9-H21 73°; C2 on C3 equatorial; C8 on C7 equatorial", "relative_energy_ev": 0.091}
{"conformer": "5", "shape": "C6-C7-C8-N9 64°; C7-C8-N9-H21 55°; C2 on C3 equatorial; C8 on C7 equatorial", "relative_energy_ev": 0.103}